Proton affinities, computed (gas phase, 298.15 K, ±0.02 eV)

**C=CC(C1CO1)S(C)=O**

ion formed: atom, proton affinity (eV)
C=CC(C1CO1)S(C)=[OH+]: O, 9.411

**CS(=O)(=O)c1nccc(-c2ccccc2)n1**

CS(=O)(=O)c1nc(-c2ccccc2)cc[nH+]1: N, 9.475
CS(=O)(=O)c1nccc(-c2ccccc2)[nH+]1: N, 9.449
CS(=O)(=[OH+])c1nccc(-c2ccccc2)n1: O, 8.882

**CC(=O)c1oc(S)cc1CN**

CC(=O)c1oc(S)cc1C[NH3+]: N, 10.022
CC(=[OH+])c1oc(S)cc1CN: O, 9.968
CC(=O)c1oc([SH2+])cc1CN: S, 7.906

**CC(=O)c1ncc(F)cn1**

CC(=O)c1ncc(F)c[nH+]1: N, 9.199
CC(=[OH+])c1ncc(F)cn1: O, 8.890